One bond to hydrogen stretched or pressed: computed positions (Å) and forces (eV/Å, ±0.009); atoms in the order of the SMILES, hydrogens last

molecule	bond	relaxed length (Å)	length (Å)	force on H, away from its neighbour (eV/Å)	energy above the relaxed shape (eV)
CC(=O)[C@@H](Br)CCC(F)(F)F	C4–H15	1.085	1.411	-4.548	1.005

# CC(=O)[C@@H](Br)CCC(F)(F)F

19
positions, forces
C 0.341 2.588 0.552 0.039 0.018 0.005
C 0.088 1.486 -0.435 0.050 0.076 0.308
O 0.688 1.384 -1.482 -0.085 -0.085 0.037
C -0.960 0.451 -0.048 -0.253 -0.515 3.820
Br -2.689 1.290 -0.423 0.104 -0.054 0.059
C -0.863 -0.849 -0.822 0.007 -0.076 0.320
C 0.465 -1.587 -0.653 -0.002 -0.015 -0.035
C 0.819 -1.906 0.772 0.005 0.053 0.054
F 1.859 -2.741 0.845 0.003 -0.006 -0.016
F -0.197 -2.476 1.434 -0.003 -0.016 0.001
F 1.160 -0.801 1.465 0.088 -0.079 -0.004
H -0.596 3.008 0.912 -0.006 -0.005 0.004
H 0.866 2.163 1.410 -0.018 0.005 -0.024
H 0.956 3.358 0.098 -0.012 -0.002 -0.009
H -0.971 0.257 1.350 0.098 0.620 -4.505
H -1.686 -1.493 -0.517 0.001 0.003 -0.016
H -0.986 -0.629 -1.881 -0.007 0.062 -0.011
H 1.289 -1.012 -1.071 -0.009 -0.004 0.008
H 0.413 -2.538 -1.182 0.001 0.020 0.005